Conformers of COC(=O)ON([C@@H]1CCO[C@H](OC)N1)[C@@H](O)S(N)(=O)=O, calculated (isolated molecules, atoms numbered as in the SMILES, hydrogens last, machine-learned potential, ±0.1 kcal/mol)

| conformer | shape | relative energy (kcal/mol) |
| --- | --- | --- |
| 1 | C1-O2-C3-O4 -4°; O2-C3-O5-N6 174°; C3-O5-N6-C7 -130°; O5-N6-C7-C8 151°; O10-C11-O12-C13 61°; N6 on C7 axial; O12 on C11 axial; hydrogen bond N18-H···O4 2.03 Å | 0.00 |
| 2 | C1-O2-C3-O4 5°; O2-C3-O5-N6 180°; C3-O5-N6-C7 127°; O5-N6-C7-C8 -57°; O10-C11-O12-C13 68°; hydrogen bond N18-H···O4 2.16 Å | 0.68 |
| 3 | C1-O2-C3-O4 -4°; O2-C3-O5-N6 158°; C3-O5-N6-C7 -136°; O5-N6-C7-C8 -179°; O10-C11-O12-C13 67°; N6 on C7 equatorial; O12 on C11 equatorial; hydrogen bond O16-H···O4 1.81 Å | 2.77 |
| 4 | C1-O2-C3-O4 1°; O2-C3-O5-N6 -166°; C3-O5-N6-C7 104°; O5-N6-C7-C8 51°; O10-C11-O12-C13 -56°; hydrogen bond O16-H···O19 2.16 Å; hydrogen bond N18-H···O4 2.27 Å | 4.70 |
| 5 | C1-O2-C3-O4 1°; O2-C3-O5-N6 -177°; C3-O5-N6-C7 108°; O5-N6-C7-C8 -164°; O10-C11-O12-C13 -57°; hydrogen bond O16-H···O20 2.22 Å | 5.73 |